Electron affinities of radicals (computed, isolated molecules, 298.15 K, ±3 kJ/mol)

radical,anion,electron affinity (kJ/mol)
[NH]Cc1c(Br)ccc2c1COCC2C(=O)O,[NH-]Cc1c(Br)ccc2c1COCC2C(=O)O,161.7
NCc1c(Br)ccc2c1COC[C]2C(=O)O,NCc1c(Br)ccc2c1COC[C-]2C(=O)O,220.4
NCc1c(Br)ccc2c1COCC2C([O])=O,NCc1c(Br)ccc2c1COCC2C(=O)[O-],378.1
NCc1c([N]N)ncc2c(C(F)(F)F)cccc12,NCc1c([N-]N)ncc2c(C(F)(F)F)cccc12,180.9
[NH]Nc1ncc2c(C(F)(F)F)cccc2c1CN,[NH-]Nc1ncc2c(C(F)(F)F)cccc2c1CN,118.9
NCC1=CC(COc2nnno2)=C(F)[N]1,NCc1cc(COc2nnno2)c(F)[n-]1,291.1
[NH]c1ccc(NCc2cccnc2)c(CN)c1,[NH-]c1ccc(NCc2cccnc2)c(CN)c1,145.1
NCc1cc(N)ccc1[N]Cc1cccnc1,NCc1cc(N)ccc1[N-]Cc1cccnc1,180.3
[NH]Cc1cc[nH]c1,[NH-]Cc1cc[nH]c1,62.7
NCC1=C[N]C=C1,NCc1cc[n-]c1,218.7
[NH]Cc1ccc(C(N)=O)c(C(F)(F)F)c1,[NH-]Cc1ccc(C(N)=O)c(C(F)(F)F)c1,142.7
[NH]C(=O)c1ccc(CN)cc1C(F)(F)F,[NH-]C(=O)c1ccc(CN)cc1C(F)(F)F,316.7